Calculated bond strengths (isolated molecules, 298.15 K, from a machine-learned potential, ±2 kJ/mol)

O=C1OCCC1c1ccco1:

{"bond": "C-H", "radicals_formed": "O=C1OCCC1c1[c]cco1 + [H]", "bond_dissociation_enthalpy_kj_per_mol": 504}
{"bond": "C-H", "radicals_formed": "O=C1OCCC1c1cc[c]o1 + [H]", "bond_dissociation_enthalpy_kj_per_mol": 502}
{"bond": "C-H", "radicals_formed": "O=C1OCCC1c1c[c]co1 + [H]", "bond_dissociation_enthalpy_kj_per_mol": 502}
{"bond": "C-C", "radicals_formed": "O=C1[CH]CCO1 + [c]1ccco1", "bond_dissociation_enthalpy_kj_per_mol": 443}
{"bond": "C-H", "radicals_formed": "O=C1OC[CH]C1c1ccco1 + [H]", "bond_dissociation_enthalpy_kj_per_mol": 419}
{"bond": "C-H", "radicals_formed": "O=C1O[CH]CC1c1ccco1 + [H]", "bond_dissociation_enthalpy_kj_per_mol": 408}
{"bond": "C-H", "radicals_formed": "O=C1OCC[C]1c1ccco1 + [H]", "bond_dissociation_enthalpy_kj_per_mol": 326}

O=CC1C(=O)OCC1c1ccco1:

{"bond": "C-H", "radicals_formed": "O=CC1C(=O)OCC1c1[c]cco1 + [H]", "bond_dissociation_enthalpy_kj_per_mol": 505}
{"bond": "C-H", "radicals_formed": "O=CC1C(=O)OCC1c1c[c]co1 + [H]", "bond_dissociation_enthalpy_kj_per_mol": 503}
{"bond": "C-H", "radicals_formed": "O=CC1C(=O)OCC1c1cc[c]o1 + [H]", "bond_dissociation_enthalpy_kj_per_mol": 503}
{"bond": "C-C", "radicals_formed": "O=CC1[CH]COC1=O + [c]1ccco1", "bond_dissociation_enthalpy_kj_per_mol": 468}
{"bond": "C-H", "radicals_formed": "O=CC1C(=O)O[CH]C1c1ccco1 + [H]", "bond_dissociation_enthalpy_kj_per_mol": 412}
{"bond": "C-H", "radicals_formed": "O=[C]C1C(=O)OCC1c1ccco1 + [H]", "bond_dissociation_enthalpy_kj_per_mol": 385}
{"bond": "C-H", "radicals_formed": "O=C[C]1C(=O)OCC1c1ccco1 + [H]", "bond_dissociation_enthalpy_kj_per_mol": 379}
{"bond": "C-H", "radicals_formed": "O=CC1[C](c2ccco2)COC1=O + [H]", "bond_dissociation_enthalpy_kj_per_mol": 355}
{"bond": "C-C", "radicals_formed": "[CH]=O + O=C1[CH]C(c2ccco2)CO1", "bond_dissociation_enthalpy_kj_per_mol": 330}